Computed bond dissociation enthalpy by substituent (isolated molecules, 298.15 K, ±0.5 kcal/mol)

| substituent | molecule | product | bond dissociation enthalpy (kcal/mol) |
| --- | --- | --- | --- |
| H | CS(=O)(=O)NCF | CS(=O)(=O)[N]CF + [H] | 104.9 |
| methyl | CCS(=O)(=O)NCF | CCS(=O)(=O)[N]CF + [H] | 104.9 |
| ethyl | CCCS(=O)(=O)NCF | CCCS(=O)(=O)[N]CF + [H] | 105.0 |
| tert-butyl | CC(C)(C)CS(=O)(=O)NCF | CC(C)(C)CS(=O)(=O)[N]CF + [H] | 105.0 |
| isopropyl | CC(C)CS(=O)(=O)NCF | CC(C)CS(=O)(=O)[N]CF + [H] | 105.0 |
| amino | NCS(=O)(=O)NCF | NCS(=O)(=O)[N]CF + [H] | 105.1 |
| hydroxymethyl | O=S(=O)(CCO)NCF | O=S(=O)(CCO)[N]CF + [H] | 105.3 |
| aminomethyl | NCCS(=O)(=O)NCF | NCCS(=O)(=O)[N]CF + [H] | 105.5 |
| cyclopropyl | O=S(=O)(CC1CC1)NCF | O=S(=O)(CC1CC1)[N]CF + [H] | 105.7 |
| mercapto | O=S(=O)(CS)NCF | O=S(=O)(CS)[N]CF + [H] | 106.3 |
| vinyl | C=CCS(=O)(=O)NCF | C=CCS(=O)(=O)[N]CF + [H] | 106.4 |
| phenyl | O=S(=O)(Cc1ccccc1)NCF | O=S(=O)(Cc1ccccc1)[N]CF + [H] | 106.4 |
| dimethylamino | CN(C)CS(=O)(=O)NCF | CN(C)CS(=O)(=O)[N]CF + [H] | 106.5 |
| ethynyl | C#CCS(=O)(=O)NCF | C#CCS(=O)(=O)[N]CF + [H] | 106.8 |
| methoxy | COCS(=O)(=O)NCF | COCS(=O)(=O)[N]CF + [H] | 106.9 |
| benzyl | O=S(=O)(CCc1ccccc1)NCF | O=S(=O)(CCc1ccccc1)[N]CF + [H] | 106.9 |
| hydroxy | O=S(=O)(CO)NCF | O=S(=O)(CO)[N]CF + [H] | 107.0 |
| methylthio | CSCS(=O)(=O)NCF | CSCS(=O)(=O)[N]CF + [H] | 107.0 |
| formyl | O=CCS(=O)(=O)NCF | O=CCS(=O)(=O)[N]CF + [H] | 107.2 |
| bromo | O=S(=O)(CBr)NCF | O=S(=O)(CBr)[N]CF + [H] | 107.3 |
| fluoro | O=S(=O)(CF)NCF | O=S(=O)(CF)[N]CF + [H] | 107.3 |
| chloro | O=S(=O)(CCl)NCF | O=S(=O)(CCl)[N]CF + [H] | 107.4 |
| trifluoromethyl | O=S(=O)(CC(F)(F)F)NCF | O=S(=O)(CC(F)(F)F)[N]CF + [H] | 107.5 |
| carbamoyl | NC(=O)CS(=O)(=O)NCF | NC(=O)CS(=O)(=O)[N]CF + [H] | 107.6 |
| acetamido | CC(=O)NCS(=O)(=O)NCF | CC(=O)NCS(=O)(=O)[N]CF + [H] | 107.8 |
| cyano | N#CCS(=O)(=O)NCF | N#CCS(=O)(=O)[N]CF + [H] | 107.9 |
| acetyl | CC(=O)CS(=O)(=O)NCF | CC(=O)CS(=O)(=O)[N]CF + [H] | 108.0 |
| acetoxy | CC(=O)OCS(=O)(=O)NCF | CC(=O)OCS(=O)(=O)[N]CF + [H] | 108.3 |
| methoxycarbonyl | COC(=O)CS(=O)(=O)NCF | COC(=O)CS(=O)(=O)[N]CF + [H] | 109.2 |
| carboxy | O=C(O)CS(=O)(=O)NCF | O=C(O)CS(=O)(=O)[N]CF + [H] | 109.2 |
| nitro | O=[N+]([O-])CS(=O)(=O)NCF | O=[N+]([O-])CS(=O)(=O)[N]CF + [H] | 109.7 |
| methylsulfonyl | CS(=O)(=O)CS(=O)(=O)NCF | CS(=O)(=O)CS(=O)(=O)[N]CF + [H] | 110.7 |